# Molecules in contact, computed (isolated molecules, best geometry found, against the relaxed molecules far apart, ±0.4 kJ/mol)

pair	energy gained on contact (kJ/mol)	closest contact
C#CCC(F)F with trimethylamine (CN(C)C)	20	H···N 2.32 Å
CC(Cl)=C=O with c1cnc[nH]1	21	H···H 2.84 Å
FN1CC1 with N-methylacetamide (CNC(C)=O)	27	H···O 2.52 Å
O=CC(=O)CO with OC=O	46	O···H 1.76 Å

23
C#CCC(F)F and CN(C)C, energy gained on contact 20 kJ/mol
C -1.940 -1.997 1.909
C -1.035 -2.437 1.248
C 0.066 -2.945 0.435
C 1.014 -1.842 0.023
F 1.973 -2.373 -0.784
F 1.653 -1.348 1.120
H -2.736 -1.616 2.498
H 0.637 -3.695 0.983
H -0.321 -3.409 -0.471
H 0.538 -1.007 -0.490
C -0.831 1.928 -1.571
N 0.011 1.247 -0.606
C -0.509 1.432 0.738
C 1.375 1.740 -0.688
H -0.874 3.013 -1.390
H -1.844 1.532 -1.519
H -0.446 1.764 -2.576
H -1.519 1.032 0.798
H 0.116 0.895 1.450
H -0.534 2.495 1.025
H 1.439 2.815 -0.461
H 2.002 1.201 0.021
H 1.765 1.577 -1.691

17
CC(Cl)=C=O and c1cnc[nH]1, energy gained on contact 21 kJ/mol
C 2.166 0.335 -0.593
C 1.397 1.120 0.417
Cl 1.753 0.916 2.104
C 0.432 1.967 0.133
O -0.427 2.716 -0.116
H 2.029 -0.731 -0.421
H 3.227 0.576 -0.533
H 1.806 0.559 -1.595
C -1.325 -1.125 1.023
C -0.612 -1.799 0.071
N -0.817 -1.243 -1.172
C -1.647 -0.248 -0.969
N -1.989 -0.135 0.341
H -1.414 -1.250 2.085
H 0.033 -2.648 0.209
H -2.030 0.419 -1.722
H -2.583 0.569 0.738

20
FN1CC1 and CNC(C)=O, energy gained on contact 27 kJ/mol
F 0.539 2.538 1.509
N 0.579 1.439 0.586
C 1.923 1.465 -0.024
C 0.772 2.033 -0.751
H 2.284 0.485 -0.294
H 2.613 2.148 0.445
H 0.671 3.106 -0.781
H 0.312 1.456 -1.537
C -2.289 -0.414 -0.768
N -1.477 -1.218 0.119
C -0.157 -1.393 -0.125
C 0.632 -2.040 0.982
O 0.363 -1.043 -1.176
H -2.109 -0.725 -1.793
H -3.337 -0.567 -0.526
H -2.049 0.646 -0.678
H -1.798 -1.365 1.058
H 1.147 -1.252 1.530
H 1.375 -2.702 0.547
H 0.005 -2.596 1.676